Conformers of C#CCOC(=O)/C=C\CN (computed, gas phase, atoms numbered as in the SMILES, hydrogens last, from a machine-learned potential, ±0.1 kcal/mol)

conformer,shape,relative energy (kcal/mol)
1,C2-C3-O4-C5 -178°; C3-O4-C5-O6 0°; O4-C5-C7-C8 169°; C7-C8-C9-N10 77°; C8-C9-N10-H18 53°,0.00
2,C2-C3-O4-C5 -178°; C3-O4-C5-O6 0°; O4-C5-C7-C8 174°; C7-C8-C9-N10 -166°; C8-C9-N10-H18 -172°,0.05
3,C2-C3-O4-C5 179°; C3-O4-C5-O6 0°; O4-C5-C7-C8 -171°; C7-C8-C9-N10 159°; C8-C9-N10-H18 172°,0.06
4,C2-C3-O4-C5 82°; C3-O4-C5-O6 2°; O4-C5-C7-C8 169°; C7-C8-C9-N10 78°; C8-C9-N10-H18 -65°,0.13
5,C2-C3-O4-C5 -179°; C3-O4-C5-O6 0°; O4-C5-C7-C8 -164°; C7-C8-C9-N10 -87°; C8-C9-N10-H18 -170°,0.22